Enthalpies of homolysis, computed (gas phase, 298.15 K, ±0.6 kcal/mol)

CC(C)c1cc(C(C)C)nc(C=O)n1

{"bond": "C-C", "radicals_formed": "methyl radical ([CH3]) + C[CH]c1cc(C(C)C)nc(C=O)n1", "enthalpy_of_homolysis_kcal_per_mol": 77.7}
{"bond": "C-H", "radicals_formed": "C[C](C)c1cc(C(C)C)nc(C=O)n1 + hydrogen atom ([H])", "enthalpy_of_homolysis_kcal_per_mol": 86.3}
{"bond": "C-C", "radicals_formed": "CC(C)c1cc(C(C)C)n[c]n1 + formyl radical ([CH]=O)", "enthalpy_of_homolysis_kcal_per_mol": 91.2}
{"bond": "C-H", "radicals_formed": "CC(C)c1cc(C(C)C)nc([C]=O)n1 + hydrogen atom ([H])", "enthalpy_of_homolysis_kcal_per_mol": 91.3}
{"bond": "C-C", "radicals_formed": "isopropyl radical (C[CH]C) + CC(C)c1c[c]nc(C=O)n1", "enthalpy_of_homolysis_kcal_per_mol": 99.1}
{"bond": "C-H", "radicals_formed": "[CH2]C(C)c1cc(C(C)C)nc(C=O)n1 + hydrogen atom ([H])", "enthalpy_of_homolysis_kcal_per_mol": 102.4}
{"bond": "C-H", "radicals_formed": "CC(C)c1[c]c(C(C)C)nc(C=O)n1 + hydrogen atom ([H])", "enthalpy_of_homolysis_kcal_per_mol": 114.0}

CC(C)c1cc(Cc2ccccc2)ncn1

{"bond": "C-C", "radicals_formed": "methyl radical ([CH3]) + C[CH]c1cc(Cc2ccccc2)ncn1", "enthalpy_of_homolysis_kcal_per_mol": 78.2}
{"bond": "C-H", "radicals_formed": "CC(C)c1cc([CH]c2ccccc2)ncn1 + hydrogen atom ([H])", "enthalpy_of_homolysis_kcal_per_mol": 84.7}
{"bond": "C-H", "radicals_formed": "C[C](C)c1cc(Cc2ccccc2)ncn1 + hydrogen atom ([H])", "enthalpy_of_homolysis_kcal_per_mol": 86.2}
{"bond": "C-C", "radicals_formed": "CC(C)c1c[c]ncn1 + benzyl radical ([CH2]c1ccccc1)", "enthalpy_of_homolysis_kcal_per_mol": 87.7}
{"bond": "C-C", "radicals_formed": "[CH2]c1cc(C(C)C)ncn1 + phenyl radical ([c]1ccccc1)", "enthalpy_of_homolysis_kcal_per_mol": 93.3}
{"bond": "C-C", "radicals_formed": "isopropyl radical (C[CH]C) + [c]1cc(Cc2ccccc2)ncn1", "enthalpy_of_homolysis_kcal_per_mol": 98.4}
{"bond": "C-H", "radicals_formed": "[CH2]C(C)c1cc(Cc2ccccc2)ncn1 + hydrogen atom ([H])", "enthalpy_of_homolysis_kcal_per_mol": 102.4}
{"bond": "C-H", "radicals_formed": "CC(C)c1cc(Cc2ccccc2)n[c]n1 + hydrogen atom ([H])", "enthalpy_of_homolysis_kcal_per_mol": 108.1}
{"bond": "C-H", "radicals_formed": "CC(C)c1cc(Cc2c[c]ccc2)ncn1 + hydrogen atom ([H])", "enthalpy_of_homolysis_kcal_per_mol": 112.6}
{"bond": "C-H", "radicals_formed": "CC(C)c1cc(Cc2[c]cccc2)ncn1 + hydrogen atom ([H])", "enthalpy_of_homolysis_kcal_per_mol": 112.8}
{"bond": "C-H", "radicals_formed": "CC(C)c1cc(Cc2cc[c]cc2)ncn1 + hydrogen atom ([H])", "enthalpy_of_homolysis_kcal_per_mol": 112.9}
{"bond": "C-H", "radicals_formed": "CC(C)c1[c]c(Cc2ccccc2)ncn1 + hydrogen atom ([H])", "enthalpy_of_homolysis_kcal_per_mol": 114.0}

CC(C)c1cc(F)nc(CN)n1

{"bond": "C-H", "radicals_formed": "CC(C)c1cc(F)nc([CH]N)n1 + hydrogen atom ([H])", "enthalpy_of_homolysis_kcal_per_mol": 75.9}
{"bond": "C-N", "radicals_formed": "[CH2]c1nc(F)cc(C(C)C)n1 + amino radical ([NH2])", "enthalpy_of_homolysis_kcal_per_mol": 76.4}
{"bond": "C-C", "radicals_formed": "methyl radical ([CH3]) + C[CH]c1cc(F)nc(CN)n1", "enthalpy_of_homolysis_kcal_per_mol": 77.9}
{"bond": "C-H", "radicals_formed": "C[C](C)c1cc(F)nc(CN)n1 + hydrogen atom ([H])", "enthalpy_of_homolysis_kcal_per_mol": 86.6}
{"bond": "C-C", "radicals_formed": "CC(C)c1cc(F)n[c]n1 + [CH2]N", "enthalpy_of_homolysis_kcal_per_mol": 95.5}
{"bond": "C-C", "radicals_formed": "isopropyl radical (C[CH]C) + NCc1n[c]cc(F)n1", "enthalpy_of_homolysis_kcal_per_mol": 99.7}
{"bond": "N-H", "radicals_formed": "CC(C)c1cc(F)nc(C[NH])n1 + hydrogen atom ([H])", "enthalpy_of_homolysis_kcal_per_mol": 100.1}
{"bond": "C-H", "radicals_formed": "[CH2]C(C)c1cc(F)nc(CN)n1 + hydrogen atom ([H])", "enthalpy_of_homolysis_kcal_per_mol": 102.5}
{"bond": "C-H", "radicals_formed": "CC(C)c1[c]c(F)nc(CN)n1 + hydrogen atom ([H])", "enthalpy_of_homolysis_kcal_per_mol": 116.4}
{"bond": "C-F", "radicals_formed": "CC(C)c1c[c]nc(CN)n1 + fluorine atom ([F])", "enthalpy_of_homolysis_kcal_per_mol": 126.3}